Geometry and vibrations (computed, gas phase, Å, at the energy minimum)

[SiH3]COCS, C2H8OSSi

Vibrational wavenumbers, cm⁻¹: 51, 118, 167, 181, 263, 309, 462, 528, 598, 693, 771, 822, 883, 939, 954, 960, 977, 1074, 1132, 1243, 1281, 1339, 1349, 1477, 1487, 2252, 2266, 2271, 2710, 2984, 3029, 3038, 3146
Zero-point energy: 249.7 kJ/mol
Entropy at 298.15 K (vibrations below 60 cm^-1 counted as 60): 361.8 J/(mol K)
Rotational constants (GHz): 9.179, 1.161, 1.099

13
[SiH3]COCS C2H8OSSi
Si 0.6729 0.0847 2.1253
C 0.6112 -0.2289 0.2732
O -0.3717 0.6314 -0.2934
C -0.5155 0.4732 -1.6751
S -1.2685 -1.0983 -2.1939
H 1.7012 -0.8038 2.7034
H -0.6360 -0.2194 2.7300
H 1.0303 1.4887 2.3963
H 0.3600 -1.2762 0.0748
H 1.5892 -0.0364 -0.1861
H 0.4544 0.4997 -2.1790
H -1.1305 1.2960 -2.0240
H -2.4969 -0.8108 -1.7514

[SiH3]COCc1ccc(Cl)cc1, C8H11ClOSi

Vibrational wavenumbers, cm⁻¹: 19, 32, 65, 118, 155, 164, 204, 279, 297, 365, 379, 414, 466, 525, 544, 599, 641, 670, 730, 783, 816, 844, 848, 883, 938, 951, 960, 965, 978, 986, 1033, 1043, 1118, 1122, 1133, 1194, 1233, 1243, 1270, 1309, 1328, 1346, 1392, 1438, 1486, 1497, 1531, 1624, 1647, 2250, 2263, 2269, 2977, 3004, 3020, 3090, 3177, 3189, 3212, 3213
Zero-point energy: 438.2 kJ/mol
Entropy at 298.15 K (vibrations below 60 cm^-1 counted as 60): 454.3 J/(mol K)
Rotational constants (GHz): 1.809, 0.329, 0.306

22
[SiH3]COCc1ccc(Cl)cc1 C8H11ClOSi
Si 0.3084 -2.1221 -2.9225
C -0.5138 -0.8218 -1.8428
O 0.2943 0.3481 -1.8676
C -0.1985 1.3626 -1.0115
C -0.0478 1.0113 0.4464
C -1.1115 1.1288 1.3339
C -0.9623 0.8019 2.6790
C 0.2675 0.3443 3.1258
Cl 0.4640 -0.0843 4.7920
C 1.3453 0.2133 2.2570
C 1.1806 0.5505 0.9214
H 0.5203 -1.5984 -4.2837
H -0.5762 -3.3034 -2.9819
H 1.6036 -2.5117 -2.3355
H -0.6209 -1.2021 -0.8196
H -1.5238 -0.5923 -2.2063
H -1.2509 1.5682 -1.2375
H 0.3830 2.2524 -1.2509
H -2.0728 1.4731 0.9749
H -1.7880 0.8893 3.3693
H 2.2924 -0.1496 2.6277
H 2.0072 0.4416 0.2324

[SiH3]COCc1ccccc1, C8H12OSi

Vibrational wavenumbers, cm⁻¹: 22, 38, 79, 147, 168, 200, 239, 346, 410, 421, 482, 524, 599, 616, 627, 711, 755, 782, 826, 863, 882, 925, 939, 958, 960, 978, 991, 1008, 1018, 1033, 1049, 1105, 1134, 1173, 1196, 1234, 1243, 1271, 1324, 1344, 1357, 1397, 1483, 1491, 1497, 1533, 1635, 1654, 2248, 2263, 2267, 2975, 3002, 3020, 3091, 3171, 3180, 3189, 3198, 3208
Zero-point energy: 463.4 kJ/mol
Entropy at 298.15 K (vibrations below 60 cm^-1 counted as 60): 425.8 J/(mol K)
Rotational constants (GHz): 2.372, 0.552, 0.519

22
[SiH3]COCc1ccccc1 C8H12OSi
Si 2.6417 1.1849 2.1567
C 1.8831 0.5734 0.5506
O 1.5793 -0.8068 0.6995
C 0.9252 -1.3431 -0.4373
C -0.4586 -0.7803 -0.6355
C -0.8603 -0.2755 -1.8677
C -2.1458 0.2319 -2.0411
C -3.0351 0.2463 -0.9744
C -2.6370 -0.2502 0.2648
C -1.3576 -0.7628 0.4318
H 1.6664 1.0501 3.2544
H 2.9907 2.6104 1.9853
H 3.8590 0.4202 2.4826
H 0.9784 1.1517 0.3273
H 2.5731 0.7241 -0.2902
H 0.8762 -2.4172 -0.2602
H 1.5288 -1.1692 -1.3353
H -0.1633 -0.2742 -2.6962
H -2.4469 0.6216 -3.0032
H -4.0312 0.6446 -1.1041
H -3.3253 -0.2375 1.0981
H -1.0408 -1.1423 1.3941

[SiH3]COCc1cccs1, C6H10OSSi

Vibrational wavenumbers, cm⁻¹: 28, 43, 74, 142, 169, 194, 243, 338, 428, 502, 526, 572, 600, 652, 684, 715, 763, 786, 844, 872, 882, 915, 938, 949, 960, 973, 1026, 1064, 1099, 1125, 1200, 1239, 1253, 1292, 1338, 1379, 1402, 1480, 1485, 1495, 1580, 2248, 2265, 2270, 2974, 3005, 3022, 3102, 3205, 3225, 3254
Zero-point energy: 375.7 kJ/mol
Entropy at 298.15 K (vibrations below 60 cm^-1 counted as 60): 422.4 J/(mol K)
Rotational constants (GHz): 2.448, 0.579, 0.562

19
[SiH3]COCc1cccs1 C6H10OSSi
Si -1.9299 1.6552 2.1957
C -0.9865 0.2914 1.3122
O 0.4020 0.5099 1.5244
C 1.2136 -0.4784 0.9144
C 1.1083 -0.4908 -0.5772
C 0.7056 -1.5185 -1.3844
C 0.7168 -1.1787 -2.7656
C 1.1196 0.1088 -2.9745
S 1.4905 0.9057 -1.5052
H -1.5407 2.9699 1.6557
H -1.6557 1.6125 3.6435
H -3.3734 1.4375 1.9685
H -1.2809 -0.6939 1.6983
H -1.2241 0.2973 0.2419
H 2.2295 -0.2525 1.2337
H 0.9441 -1.4737 1.2855
H 0.4118 -2.4828 -0.9963
H 0.4355 -1.8517 -3.5602
H 1.2141 0.6328 -3.9104

c1cc(COCC2CC2)ccn1, C10H13NO

Vibrational wavenumbers, cm⁻¹: 26, 30, 55, 115, 167, 210, 243, 320, 380, 384, 401, 477, 498, 624, 676, 745, 782, 806, 822, 839, 852, 894, 928, 944, 980, 1003, 1006, 1008, 1030, 1053, 1065, 1080, 1088, 1106, 1133, 1148, 1202, 1212, 1226, 1231, 1246, 1257, 1293, 1303, 1354, 1378, 1401, 1444, 1459, 1476, 1494, 1518, 1523, 1530, 1613, 1648, 2982, 3000, 3021, 3086, 3144, 3149, 3169, 3173, 3178, 3187, 3202, 3232, 3244
Zero-point energy: 559.2 kJ/mol
Entropy at 298.15 K (vibrations below 60 cm^-1 counted as 60): 437.2 J/(mol K)
Rotational constants (GHz): 1.803, 0.509, 0.451

25
c1cc(COCC2CC2)ccn1 C10H13NO
C -2.3404 2.7721 0.3280
C -1.0644 2.5018 0.8107
C -0.1918 1.7528 0.0318
C 1.2152 1.4503 0.4860
O 1.6569 0.1755 0.0835
C 1.0293 -0.8632 0.8198
C 1.4432 -2.1787 0.2507
C 0.5082 -3.3436 0.4115
C 0.6931 -2.7046 -0.9367
C -0.6531 1.3027 -1.2016
C -1.9471 1.6201 -1.5913
N -2.7932 2.3447 -0.8519
H -3.0353 3.3533 0.9208
H -0.7647 2.8682 1.7837
H 1.9044 2.1644 0.0351
H 1.2809 1.5599 1.5747
H -0.0616 -0.7675 0.7575
H 1.3144 -0.7781 1.8754
H 2.5027 -2.3876 0.2941
H 0.9401 -4.3180 0.5768
H -0.4248 -3.1669 0.9261
H 1.2426 -3.2508 -1.6871
H -0.1148 -2.0944 -1.3140
H -0.0125 0.7087 -1.8382
H -2.3273 1.2789 -2.5456

c1cc(COCC2CCC2)ccn1, C11H15NO

Vibrational wavenumbers, cm⁻¹: 23, 30, 48, 104, 121, 175, 210, 240, 317, 380, 384, 412, 463, 488, 610, 653, 677, 745, 774, 800, 806, 838, 893, 906, 922, 941, 967, 976, 983, 996, 1006, 1008, 1042, 1088, 1090, 1107, 1138, 1148, 1196, 1207, 1231, 1240, 1245, 1257, 1259, 1261, 1274, 1281, 1302, 1308, 1354, 1368, 1399, 1439, 1447, 1484, 1490, 1494, 1515, 1522, 1530, 1613, 1649, 2974, 3001, 3014, 3051, 3053, 3070, 3072, 3085, 3116, 3122, 3135, 3169, 3172, 3188, 3202
Zero-point energy: 635.8 kJ/mol
Entropy at 298.15 K (vibrations below 60 cm^-1 counted as 60): 456.7 J/(mol K)
Rotational constants (GHz): 1.555, 0.406, 0.364

28
c1cc(COCC2CCC2)ccn1 C11H15NO
C -2.0868 -1.6458 1.9115
C -0.9275 -1.6244 1.1482
C 0.2746 -1.2816 1.7592
C 1.5644 -1.2735 0.9761
O 1.3964 -0.8433 -0.3539
C 1.1643 0.5533 -0.4407
C 0.8037 0.8936 -1.8575
C 0.3726 2.3484 -2.1506
C -0.7016 1.7888 -3.1100
C -0.5682 0.4271 -2.3920
C 0.2431 -0.9751 3.1137
C -0.9692 -1.0323 3.7927
N -2.1273 -1.3593 3.2169
H -3.0332 -1.9070 1.4555
H -0.9554 -1.8572 0.0930
H 1.9585 -2.2882 0.9179
H 2.3053 -0.6539 1.4945
H 2.0642 1.0955 -0.1220
H 0.3430 0.8430 0.2264
H 1.6038 0.5819 -2.5302
H -0.0843 2.8005 -1.2690
H 1.1175 3.0305 -2.5535
H -1.6772 2.2683 -3.1126
H -0.3287 1.7361 -4.1314
H -0.5989 -0.4768 -2.9948
H -1.2852 0.3375 -1.5744
H 1.1450 -0.6887 3.6384
H -1.0128 -0.7973 4.8485